Bond strengths (computed, gas phase, 298.15 K, machine-learned potential, ±2 kJ/mol)

O=C(O)CC(=O)C=COC(F)(F)F

bond: radicals formed | bond dissociation enthalpy (kJ/mol)
- C-F: O=C(O)CC(=O)C=CO[C](F)F + fluorine atom, [F] | 534.5
- C-H: O=C(O)CC(=O)[C]=COC(F)(F)F + hydrogen atom, [H] | 481.2
- C-H: O=C(O)CC(=O)C=[C]OC(F)(F)F + hydrogen atom, [H] | 471.5
- O-H: [O]C(=O)CC(=O)C=COC(F)(F)F + hydrogen atom, [H] | 465.5
- C-O: [CH]=CC(=O)CC(=O)O + [O]C(F)(F)F | 458.6
- C-O: O=[C]CC(=O)C=COC(F)(F)F + hydroxyl radical, [OH] | 457.3
- C-C: O=[C]CC(=O)O + [CH]=COC(F)(F)F | 419.6
- C-H: O=C(O)[CH]C(=O)C=COC(F)(F)F + hydrogen atom, [H] | 380.3
- C-C: O=[C]O + [CH2]C(=O)C=COC(F)(F)F | 352.8
- C-O: [O]C=CC(=O)CC(=O)O + F[C](F)F | 330.0
- C-C: [CH2]C(=O)O + O=[C]C=COC(F)(F)F | 325.4

O=C(O)CC=CC(=O)CC(F)F

- C-F: O=C(O)CC=CC(=O)C[CH]F + fluorine atom, [F] | 508.0
- O-H: [O]C(=O)CC=CC(=O)CC(F)F + hydrogen atom, [H] | 464.5
- C-O: O=[C]CC=CC(=O)CC(F)F + hydroxyl radical, [OH] | 459.2
- C-H: O=C(O)CC=[C]C(=O)CC(F)F + hydrogen atom, [H] | 458.7
- C-H: O=C(O)C[C]=CC(=O)CC(F)F + hydrogen atom, [H] | 457.9
- C-H: O=C(O)CC=CC(=O)C[C](F)F + hydrogen atom, [H] | 431.2
- C-C: [CH]=CCC(=O)O + O=[C]CC(F)F | 410.5
- C-C: [CH2]C(=O)O + [CH]=CC(=O)CC(F)F | 405.4
- C-H: O=C([CH]C(F)F)C=CCC(=O)O + hydrogen atom, [H] | 403.9
- C-C: [CH2]C(=O)C=CCC(=O)O + F[CH]F | 371.2
- C-C: O=[C]C=CCC(=O)O + [CH2]C(F)F | 355.1
- C-H: O=C(O)[CH]C=CC(=O)CC(F)F + hydrogen atom, [H] | 341.0
- C-C: O=[C]O + [CH2]C=CC(=O)CC(F)F | 312.2

O=C(O)CC=CC(=O)CCO

- C-H: O=C(O)CC=[C]C(=O)CCO + hydrogen atom, [H] | 464.6
- O-H: [O]C(=O)CC=CC(=O)CCO + hydrogen atom, [H] | 463.6
- C-O: O=[C]CC=CC(=O)CCO + hydroxyl radical, [OH] | 459.3
- C-H: O=C(O)C[C]=CC(=O)CCO + hydrogen atom, [H] | 455.5
- O-H: [O]CCC(=O)C=CCC(=O)O + hydrogen atom, [H] | 450.6
- C-C: [CH]=CCC(=O)O + O=[C]CCO | 409.6
- C-C: [CH2]C(=O)O + [CH]=CC(=O)CCO | 407.6
- C-O: [CH2]CC(=O)C=CCC(=O)O + hydroxyl radical, [OH] | 404.4
- C-H: O=C(O)CC=CC(=O)C[CH]O + hydrogen atom, [H] | 398.1
- C-H: O=C([CH]CO)C=CCC(=O)O + hydrogen atom, [H] | 394.1
- C-C: O=[C]C=CCC(=O)O + [CH2]CO | 362.5
- C-C: [CH2]C(=O)C=CCC(=O)O + [CH2]O | 349.1
- C-H: O=C(O)[CH]C=CC(=O)CCO + hydrogen atom, [H] | 337.9
- C-C: O=[C]O + [CH2]C=CC(=O)CCO | 312.4

O=CC=CC(=O)Cc1ccc(C(F)(F)F)cc1

- C-F: O=CC=CC(=O)Cc1ccc([C](F)F)cc1 + fluorine atom, [F] | 497.4
- C-H: O=CC=CC(=O)Cc1c[c]c(C(F)(F)F)cc1 + hydrogen atom, [H] | 478.1
- C-H: O=CC=CC(=O)Cc1[c]cc(C(F)(F)F)cc1 + hydrogen atom, [H] | 473.5
- C-C: O=CC=CC(=O)Cc1cc[c]cc1 + F[C](F)F | 462.1
- C-H: O=C[C]=CC(=O)Cc1ccc(C(F)(F)F)cc1 + hydrogen atom, [H] | 461.7
- C-H: O=CC=[C]C(=O)Cc1ccc(C(F)(F)F)cc1 + hydrogen atom, [H] | 455.4
- C-C: [CH2]C(=O)C=CC=O + FC(F)(F)c1cc[c]cc1 | 403.6
- C-C: [CH]=CC=O + O=[C]Cc1ccc(C(F)(F)F)cc1 | 399.8
- C-C: formyl radical, [CH]=O + [CH]=CC(=O)Cc1ccc(C(F)(F)F)cc1 | 396.2
- C-H: O=[C]C=CC(=O)Cc1ccc(C(F)(F)F)cc1 + hydrogen atom, [H] | 381.8
- C-H: O=CC=CC(=O)[CH]c1ccc(C(F)(F)F)cc1 + hydrogen atom, [H] | 352.1
- C-C: O=[C]C=CC=O + [CH2]c1ccc(C(F)(F)F)cc1 | 301.8